# Reaction energies (computed, isolated molecules, 298.15 K, machine-learned potential, ±1.9 kJ/mol)

| reaction | reaction enthalpy (kJ/mol) | ΔG (kJ/mol) |
| --- | --- | --- |
| CC(N)S + N#N -> CC(S)N=[N+]=[N-] + [H][H] | 325 | 333 |
| CCCCN + N#N -> CCCCN=[N+]=[N-] + [H][H] | 316 | 324 |